Calculated conformers (gas phase, atoms numbered as in the SMILES, hydrogens last, ±0.4 kJ/mol):

C=C[C@@H]1CCC[C@@H](O)O1:

conformer: shape | relative energy (kJ/mol)
1: C1-C2-C3-C4 118°; C6-C7-O8-H21 -179°; C2 on C3 equatorial; O8 on C7 axial | 0.0
2: C1-C2-C3-C4 -113°; C6-C7-O8-H21 -179°; C2 on C3 equatorial; O8 on C7 axial | 0.8
3: C1-C2-C3-C4 120°; C6-C7-O8-H21 37°; C2 on C3 equatorial; O8 on C7 axial | 11.9
4: C1-C2-C3-C4 -16°; C6-C7-O8-H21 173°; C2 on C3 axial; O8 on C7 equatorial | 13.1
5: C1-C2-C3-C4 121°; C6-C7-O8-H21 -179° | 15.5

C=C[C@@H]1CCC[C@H](O)O1:

1: C1-C2-C3-C4 118°; C6-C7-O8-H21 -174°; C2 on C3 equatorial; O8 on C7 equatorial | 0.0
2: C1-C2-C3-C4 -113°; C6-C7-O8-H21 -172°; C2 on C3 equatorial; O8 on C7 equatorial | 1.1
3: C1-C2-C3-C4 121°; C6-C7-O8-H21 -62°; C2 on C3 equatorial; O8 on C7 equatorial | 2.7
4: C1-C2-C3-C4 -10°; C6-C7-O8-H21 -173° | 19.9
5: C1-C2-C3-C4 124°; C6-C7-O8-H21 -167° | 22.8

ONc1ccc([C@@H](S)Oc2nnsn2)cc1:

1: H17-O1-N2-C3 122°; O1-N2-C3-C4 -25°; C5-C6-C7-S8 109°; C6-C7-S8-H22 -168°; C6-C7-O9-C10 165° | 0.0
2: H17-O1-N2-C3 -123°; O1-N2-C3-C4 -158°; C5-C6-C7-S8 -79°; C6-C7-S8-H22 -166°; C6-C7-O9-C10 168° | 2.4
3: H17-O1-N2-C3 123°; O1-N2-C3-C4 157°; C5-C6-C7-S8 89°; C6-C7-S8-H22 35°; C6-C7-O9-C10 169° | 4.8
4: H17-O1-N2-C3 -122°; O1-N2-C3-C4 -158°; C5-C6-C7-S8 110°; C6-C7-S8-H22 -175°; C6-C7-O9-C10 73° | 4.9
5: H17-O1-N2-C3 -122°; O1-N2-C3-C4 -157°; C5-C6-C7-S8 -83°; C6-C7-S8-H22 40°; C6-C7-O9-C10 73° | 6.0

O=C(O)c1cccc(F)n1:

1: O1-C2-O3-H11 180°; O1-C2-C4-C5 0°; hydrogen bond O3-H···N10 2.01 Å | 0.0
2: O1-C2-O3-H11 0°; O1-C2-C4-C5 0° | 11.9
3: O1-C2-O3-H11 0°; O1-C2-C4-C5 179° | 17.2

COC(=O)C(=O)CC(N)=O:

1: C1-O2-C3-O4 0°; O2-C3-C5-O6 7°; C3-C5-C7-C8 167°; C5-C7-C8-N9 23°; C7-C8-N9-H16 -15°; hydrogen bond N9-H···O6 1.99 Å | 0.0
2: C1-O2-C3-O4 -1°; O2-C3-C5-O6 23°; C3-C5-C7-C8 57°; C5-C7-C8-N9 -156°; C7-C8-N9-H16 175° | 1.3
3: C1-O2-C3-O4 -2°; O2-C3-C5-O6 27°; C3-C5-C7-C8 56°; C5-C7-C8-N9 -161°; C7-C8-N9-H16 14° | 1.3

CS(=O)(=O)C1=CCC[C@@H]1Cc1ccccc1:

1: C1-S2-C5-C6 -115°; C8-C9-C10-C11 -54°; C9-C10-C11-C12 -84° | 0.0
2: C1-S2-C5-C6 -109°; C8-C9-C10-C11 70°; C9-C10-C11-C12 -103° | 6.1
3: C1-S2-C5-C6 -117°; C8-C9-C10-C11 62°; C9-C10-C11-C12 -103° | 9.8